**Computed geometry (isolated molecules, Å, at the energy minimum)**

C/N=C(/Cc1ccc(F)cc1)C(C)(C)C, C13H18FN:

Rotational constants (GHz): 1.159, 0.329, 0.306

33
C13H18FN
H -1.3456 -3.2912 -1.1194
H -1.6300 -1.2986 -2.2369
F 2.2710 4.5547 -1.4816
H -2.0145 0.8047 0.6525
H -1.7270 2.6637 -0.7501
H -1.2955 0.2811 -1.5389
C 1.2418 1.8065 0.6197
N 0.1258 -1.0542 2.0418
H -0.2750 4.3523 -1.8584
H -2.0226 -2.8432 0.4461
C -1.1085 -2.8531 -0.1490
C 0.7904 -2.3347 2.2001
H 1.5743 -2.2087 2.9439
C -0.1284 1.7591 0.3563
C -1.5879 -0.7397 -1.3015
C 1.4861 3.6430 -0.8806
H 1.6686 1.0980 1.3172
H 3.1199 2.7927 0.2006
C 0.7705 -1.4447 -1.0822
H 1.0987 -0.4300 -1.3076
H 1.5467 -1.9256 -0.4913
H -2.5923 -0.7288 -0.8771
C -0.4516 -0.6666 0.9711
C 0.1345 3.6335 -1.1644
H -0.3930 -3.5055 0.3395
C -0.5867 -1.4260 -0.3649
C -1.0057 0.7451 1.0583
C 2.0592 2.7460 0.0034
H 0.6763 -1.9890 -2.0235
H -1.0535 0.9855 2.1192
H 1.2370 -2.7466 1.2971
H 0.0824 -3.0629 2.5979
C -0.6658 2.6828 -0.5375

CS(=O)(=O)c1ncc2c(n1)CCC[C@@H](N)S2, C9H13N3O2S2:

Rotational constants (GHz): 1.003, 0.244, 0.226

29
C9H13N3O2S2
C 1.4792 0.0290 -1.2839
H -1.7303 -1.1808 1.5609
N -0.3420 -3.0491 0.0371
H -0.8296 -3.2391 2.6417
H 0.7849 0.0754 2.7413
C 0.0099 1.7105 -1.1265
H -0.6264 4.1098 -3.8980
N 0.8948 1.0759 -1.8775
H 0.1356 -3.3773 -0.7909
C -0.1525 -2.4203 2.3909
S 2.0231 -1.7270 0.7267
N -0.3493 1.4567 0.1234
S -0.8623 3.1017 -1.8586
C 0.5733 -2.8352 1.1185
H 0.9427 3.4628 -3.3299
C -0.1167 3.2611 -3.4468
H -0.6967 1.0117 2.4841
C 1.1951 -0.3489 0.0226
H -1.4899 -1.0358 3.2772
H -0.8415 -2.2048 -0.2087
O -2.2244 2.6980 -2.0318
H -0.2846 2.3560 -4.0198
H 1.0963 -3.7717 1.3139
H 0.5837 -2.3437 3.1923
O -0.5432 4.2627 -1.0869
C -0.1267 0.1506 2.1428
H 2.2003 -0.5284 -1.8678
C -0.9569 -1.1265 2.3306
C 0.2540 0.4267 0.7233

OCc1ccc2cccnc2c1, C10H9NO:

Rotational constants (GHz): 2.631, 0.578, 0.488

21
C10H9NO
H 2.6869 0.4703 -2.4998
H -2.5961 -2.8790 1.7151
C 0.7043 1.4661 -0.7435
H 3.1455 -0.8387 -1.4096
H -2.9856 1.3343 1.0160
O 3.6572 1.1052 -0.8659
C -2.1963 -1.9482 1.3313
C -1.1589 0.3850 0.3552
C 0.8086 -0.9043 -0.3015
H 1.1841 2.3502 -1.1407
C -0.5372 1.5440 -0.1756
H 3.7101 0.9084 0.0718
C 1.3913 0.2256 -0.8149
H -1.0627 2.4887 -0.1246
N -1.0033 -2.0117 0.7835
C -2.9598 -0.7646 1.4411
H 1.3095 -1.8629 -0.3365
C -2.4382 0.4029 0.9526
H -3.9342 -0.7967 1.9058
C -0.4774 -0.8543 0.2920
C 2.7523 0.1797 -1.4519

FC(F)(F)Oc1ccnc(Cc2ccccc2)n1, C12H9F3N2O:

Rotational constants (GHz): 0.673, 0.273, 0.217

27
C12H9F3N2O
C -0.6956 -1.4820 0.7798
C -0.6041 -1.4984 -0.7286
C -1.7519 -1.6481 -1.5033
H -2.7011 2.2773 2.1888
C -0.5694 2.4811 2.1030
H -0.5115 3.5062 2.4302
N -1.8253 0.5199 1.5600
H -0.3816 -1.4595 -4.5977
C -1.6733 -1.6352 -2.8922
F 3.8916 2.6517 1.8116
C -0.6665 -0.0698 1.2887
H -1.6240 -1.9454 1.1040
H -2.5703 -1.7586 -3.4827
O 1.7618 2.4050 1.9210
H -2.7096 -1.7753 -1.0156
C 0.5679 1.7463 1.7885
C 0.6258 -1.3240 -1.3634
F 2.9720 1.3944 0.3360
H 1.5185 -1.1929 -0.7659
C -0.4442 -1.4663 -3.5188
N 0.5478 0.4989 1.3906
H 1.6643 -1.1767 -3.2317
C 0.7054 -1.3090 -2.7509
F 3.1561 0.7156 2.3696
C 2.9282 1.7706 1.6043
H 0.1472 -2.0217 1.2087
C -1.7584 1.7959 1.9658

O=[N+]([O-])NCCC(F)(F)F, C3H5F3N2O2:

Rotational constants (GHz): 2.689, 0.736, 0.709

15
C3H5F3N2O2
O -0.3341 -3.0178 -0.6245
C 1.0058 0.9373 1.1928
H -1.2900 0.6206 -1.3455
H -0.9202 0.0601 1.1412
H 0.9987 -1.2167 -0.9627
F 1.7199 -0.1972 1.0780
C -0.3599 0.8051 0.5792
F 1.7221 1.9023 0.6001
H 0.4067 1.0712 -1.4286
C -0.3144 0.4474 -0.9041
O -1.9681 -1.5792 -0.5722
H -0.8579 1.7646 0.7077
N 0.0615 -0.9243 -1.1987
F 0.9367 1.2306 2.4908
N -0.8069 -1.9040 -0.7534